## Bonds broken and formed, computed (isolated molecules, 298.15 K, bond dissociation enthalpies in kcal/mol, ±0.5 kcal/mol)

OCC(CO)C1CC1 + methane (C) -> CCC(CO)C1CC1 + water (O): ΔH -7.9 kcal/mol
  broken: C-O in OCC(CO)C1CC1 94.9, C-H in methane (C) 104.7
  formed: C-C in CCC(CO)C1CC1 88.9, O-H in water (O) 118.6

OCCC(Br)CO + hydrogen sulfide (S) -> OCS + CC(Br)CO: ΔH 4.1 kcal/mol
  broken: C-C in OCCC(Br)CO 85.7, S-H in hydrogen sulfide (S) 90.9
  formed: C-S in OCS 72.8, C-H in CC(Br)CO 99.7